# Conformers (calculated, isolated molecules, atoms numbered as in the SMILES, hydrogens last, ±0.4 kJ/mol)

## CCOCC(C)(C)c1c[nH]cc1NC(C)=O

conformer: shape | relative energy (kJ/mol)
- 1: C1-C2-O3-C4 -177°; C2-O3-C4-C5 177°; O3-C4-C5-C6 173°; C4-C5-C8-C9 -115°; C11-C12-N13-C14 -13°; hydrogen bond N13-H···O3 1.92 Å | 0.0
- 2: C1-C2-O3-C4 178°; C2-O3-C4-C5 176°; O3-C4-C5-C6 -65°; C4-C5-C8-C9 116°; C11-C12-N13-C14 0° | 16.7
- 3: C1-C2-O3-C4 179°; C2-O3-C4-C5 -179°; O3-C4-C5-C6 -60°; C4-C5-C8-C9 1°; C11-C12-N13-C14 -2° | 19.8
- 4: C1-C2-O3-C4 179°; C2-O3-C4-C5 -180°; O3-C4-C5-C6 56°; C4-C5-C8-C9 2°; C11-C12-N13-C14 1° | 21.2
- 5: C1-C2-O3-C4 179°; C2-O3-C4-C5 175°; O3-C4-C5-C6 60°; C4-C5-C8-C9 119°; C11-C12-N13-C14 -1° | 21.3

## CCOCC(C)(C)c1cncc(C(F)F)n1

- 1: C1-C2-O3-C4 178°; C2-O3-C4-C5 -179°; O3-C4-C5-C6 -62°; C4-C5-C8-C9 -119°; C11-C12-C13-F14 -47° | 0.0
- 2: C1-C2-O3-C4 179°; C2-O3-C4-C5 179°; O3-C4-C5-C6 176°; C4-C5-C8-C9 0°; C11-C12-C13-F14 -72° | 2.2
- 3: C1-C2-O3-C4 177°; C2-O3-C4-C5 176°; O3-C4-C5-C6 57°; C4-C5-C8-C9 75°; C11-C12-C13-F14 76° | 3.0
- 4: C1-C2-O3-C4 -178°; C2-O3-C4-C5 -179°; O3-C4-C5-C6 62°; C4-C5-C8-C9 120°; C11-C12-C13-F14 -64° | 3.6
- 5: C1-C2-O3-C4 -180°; C2-O3-C4-C5 179°; O3-C4-C5-C6 -60°; C4-C5-C8-C9 0°; C11-C12-C13-F14 58° | 7.0